Enthalpies of isomers, computed (isolated molecules, 298.15 K)

**C11H12F2O2 (±0.2 kcal/mol)**

isomer,ΔH relative to the lowest isomer listed (kcal/mol)
C=C[C@H](OC/C=C\c1ccco1)C(F)F,1.6
C=C[C@H](OC/C=C/c1ccco1)C(F)F,0.0

**C11H14FOP (±0.2 kcal/mol)**

isomer,ΔH relative to the lowest isomer listed (kcal/mol)
CP(C)CO/C=C\c1ccc(F)cc1,0.0
CP(C)CO/C=C/c1ccc(F)cc1,0.2

**C7H15BN2O5 (±0.7 kcal/mol)**

isomer,ΔH relative to the lowest isomer listed (kcal/mol)
O/N=C\OB(O)[C@]1(NO)CCCCCO1,57.9
CN[C@H]1[C@@H](B(O)O)CC[C@]1(O)N(O)C=O,0.0

**C5H12NP (±0.3 kcal/mol)**

isomer,ΔH relative to the lowest isomer listed (kcal/mol)
C[C@H]1C[N@]1P(C)C,11.0
CCC(=N)P(C)C,0.0
CP(C)/C=C/CN,7.2

**C12H19F3N2O2S (±0.3 kcal/mol)**

isomer,ΔH relative to the lowest isomer listed (kcal/mol)
CCNN[C@H]1C[C@@]1(CCC(=O)OC1CSC1)C(F)(F)F,1.1
CCNN[C@H]1C[C@]1(CCC(=O)OC1CSC1)C(F)(F)F,0.0

**C9H15NO2 (±0.2 kcal/mol)**

isomer,ΔH relative to the lowest isomer listed (kcal/mol)
CN(/C=C\C1CCC1)CC(=O)O,3.2
CN(/C=C/C1CCC1)CC(=O)O,0.0

**C11H15NO2 (±0.6 kcal/mol)**

isomer,ΔH relative to the lowest isomer listed (kcal/mol)
C=C[C@H](OC(=O)CCC#N)C1CCC1,33.6
CCc1cccc(NCC(=O)OC)c1,0.0

**C12H18N6O3S2 (±0.3 kcal/mol)**

isomer,ΔH relative to the lowest isomer listed (kcal/mol)
N[C@H]1CC[C@](N)(S(=O)(=O)Nc2ccncn2)[C@H]2NCS[C@@]12C=O,1.3
N[C@H]1CC[C@](N)(S(=O)(=O)Nc2ccncn2)[C@@H]2NCS[C@]12C=O,0.0
N[C@H]1CC[C@](N)(S(=O)(=O)Nc2ccncn2)[C@H]2NCS[C@]12C=O,4.3
N[C@H]1CC[C@@](N)(S(=O)(=O)Nc2ccncn2)[C@H]2NCS[C@]12C=O,9.2